Calculated conformers (gas phase, atoms numbered as in the SMILES, hydrogens last, ±0.1 kcal/mol)

C/N=C(\Br)CC(C)C:

conformer	shape	relative energy (kcal/mol)
1	N2-C3-C5-C6 114°; C3-C5-C6-C7 -59°	0.00
2	N2-C3-C5-C6 -71°; C3-C5-C6-C7 175°	1.42
3	N2-C3-C5-C6 -85°; C3-C5-C6-C7 -62°	2.06

N#CC[C@H](Cl)CCCl:

conformer	shape	relative energy (kcal/mol)
1	C2-C3-C4-Cl5 -176°; C3-C4-C6-C7 -178°; C4-C6-C7-Cl8 62°	0.00
2	C2-C3-C4-Cl5 69°; C3-C4-C6-C7 -174°; C4-C6-C7-Cl8 63°	0.06

CO/C(COC(F)(F)F)=N/COc1ccccc1:

conformer	shape	relative energy (kcal/mol)
1	C1-O2-C3-C4 -177°; O2-C3-C4-O5 -130°; C3-C4-O5-C6 -171°; C4-O5-C6-F7 179°; C3-N10-C11-O12 40°	0.00
2	C1-O2-C3-C4 180°; O2-C3-C4-O5 29°; C3-C4-O5-C6 85°; C4-O5-C6-F7 65°; C3-N10-C11-O12 -52°	0.48
3	C1-O2-C3-C4 179°; O2-C3-C4-O5 32°; C3-C4-O5-C6 -171°; C4-O5-C6-F7 -58°; C3-N10-C11-O12 -52°	1.01
4	C1-O2-C3-C4 177°; O2-C3-C4-O5 -82°; C3-C4-O5-C6 -176°; C4-O5-C6-F7 61°; C3-N10-C11-O12 -44°	1.19